Distorted molecules: calculated positions (Å) and forces (eV/Å, ±0.009); atoms in the order of the SMILES, hydrogens last

CC(=O)c1cccc(/C=C\CO)c1

Energy above the relaxed shape: 0.492 eV

atom x y z Fx Fy Fz
C1 -1.550 -1.069 -2.393 -0.338 0.323 2.300
C2 -0.315 -0.286 -2.695 -0.571 -0.377 0.123
O3 -0.017 0.010 -3.831 0.090 0.130 -0.387
C4 0.541 0.085 -1.569 2.892 1.901 -0.656
C5 1.767 0.749 -1.860 -0.828 -0.803 0.431
C6 2.632 1.064 -0.824 0.788 0.666 -0.545
C7 2.336 0.815 0.491 -1.779 -1.135 0.511
C8 1.092 0.158 0.809 2.460 2.066 0.803
C9 0.790 -0.033 2.239 -1.210 -0.460 -0.653
C10 -0.434 -0.037 2.813 0.459 0.929 -2.387
C11 -1.712 0.342 2.108 -0.358 -0.941 0.825
O12 -2.345 -0.802 1.506 -0.121 -0.195 0.214
C13 0.281 -0.114 -0.246 -3.625 -2.719 0.417
H14 -2.093 -1.198 -3.274 -0.749 -0.481 -1.380
H15 -1.297 -2.028 -1.899 -0.146 0.435 -0.401
H16 -2.221 -0.525 -1.663 0.822 -0.481 -0.661
H17 2.035 0.942 -2.874 0.067 0.114 -0.448
H18 3.574 1.553 -1.056 -0.130 -0.062 -0.041
H19 2.993 1.097 1.289 0.325 0.073 0.181
H20 1.644 -0.249 2.840 0.463 -0.117 0.465
H21 -0.505 -0.267 3.813 -0.108 -0.407 2.177
H22 -1.541 1.037 1.319 0.224 0.383 -0.632
H23 -2.426 0.807 2.802 0.301 -0.071 -0.012
H24 -2.507 -1.463 2.197 0.129 0.428 -0.351
H25 -0.659 -0.701 -0.047 0.945 0.801 0.108

FC(F)(F)c1ccc(/C=C/C=N/CCl)cc1

Energy above the relaxed shape: 0.394 eV

atom x y z Fx Fy Fz
F1 0.149 5.072 1.957 0.109 -0.621 -0.020
C2 0.394 3.956 2.679 -1.188 0.817 1.015
F3 1.640 4.052 3.117 0.195 -0.073 0.097
F4 -0.438 4.093 3.796 1.048 -0.614 -1.453
C5 0.162 2.676 1.902 0.042 1.291 0.774
C6 1.189 2.192 1.114 -0.456 -1.252 -0.258
C7 0.954 1.024 0.372 -0.881 1.333 0.964
C8 -0.308 0.443 0.377 -0.199 -1.175 0.285
C9 -0.586 -0.802 -0.385 -0.824 0.665 0.735
C10 0.263 -1.446 -1.185 0.124 0.103 -0.167
C11 -0.149 -2.590 -1.911 -1.038 -2.801 -1.223
N12 0.601 -3.255 -2.739 0.153 1.804 1.103
C13 0.070 -4.398 -3.376 0.230 -0.061 -0.280
Cl14 0.882 -5.840 -2.743 0.373 -0.402 0.047
C15 -1.304 0.945 1.231 -0.418 -0.593 -1.211
C16 -1.082 2.071 1.972 -1.085 1.004 0.810
H17 2.156 2.643 1.126 0.369 0.270 -0.033
H18 1.720 0.584 -0.179 1.172 -0.489 -0.877
H19 -1.595 -1.235 -0.268 0.515 0.377 -0.065
H20 1.265 -1.157 -1.360 0.830 0.485 -0.041
H21 -1.192 -2.978 -1.717 0.728 0.483 -0.117
H22 -0.959 -4.585 -3.164 -0.966 0.087 -0.035
H23 0.269 -4.350 -4.449 -0.081 -0.070 0.241
H24 -2.289 0.483 1.177 0.205 0.075 0.272
H25 -1.903 2.544 2.572 1.044 -0.644 -0.565